## Computed bond lengths and angles of C=C[C@@H]1CC[C@@H](c2ccccc2)C1 (gas phase, atoms numbered as in the SMILES, hydrogens last)

bond     length (Å)
C1=C2    1.333
C2-C3    1.491
C3-C4    1.531
C4-C5    1.524
C5-C6    1.548
C6-C7    1.506
C7:C8    1.398
C8:C9    1.389
C9:C10   1.392
C10:C11  1.389
C11:C12  1.393
C6-C13   1.554
C13-C3   1.538
C12:C7   1.393

angle      value (degrees)
C1-C2-C3   124.8
C2-C3-C4   114.6
C2-C3-C13  113.5
C4-C3-C13  102.4
C3-C4-C5   102.6
C4-C5-C6   104.8
C5-C6-C7   112.7
C5-C6-C13  104.6
C7-C6-C13  114.4
C6-C7-C8   120.7
C6-C7-C12  121.0
C8-C7-C12  118.3
C7-C8-C9   121.0
C8-C9-C10  120.2